Bond strengths, computed (isolated molecules, 298.15 K, some bonds left out, machine-learned potential, ±1.8 kJ/mol):

**CC#CC(C)F**

{"bond": "C-C", "radicals_formed": "CC#C[CH]F + [CH3]", "bond_dissociation_enthalpy_kj_per_mol": 340.8}
{"bond": "C-H", "radicals_formed": "CC#C[C](C)F + [H]", "bond_dissociation_enthalpy_kj_per_mol": 367.6}
{"bond": "C-H", "radicals_formed": "[CH2]C#CC(C)F + [H]", "bond_dissociation_enthalpy_kj_per_mol": 382.4}
{"bond": "C-F", "radicals_formed": "CC#C[CH]C + [F]", "bond_dissociation_enthalpy_kj_per_mol": 421.5}
{"bond": "C-H", "radicals_formed": "[CH2]C(F)C#CC + [H]", "bond_dissociation_enthalpy_kj_per_mol": 434.4}
{"bond": "C-C", "radicals_formed": "[C]#CC + C[CH]F", "bond_dissociation_enthalpy_kj_per_mol": 511.0}
{"bond": "C-C", "radicals_formed": "[CH3] + [C]#CC(C)F", "bond_dissociation_enthalpy_kj_per_mol": 529.2}

**CC(C)CC(C)(O)C#N**

{"bond": "C-C", "radicals_formed": "[CH2]C(C)C + C[C](O)C#N", "bond_dissociation_enthalpy_kj_per_mol": 318.1}
{"bond": "C-C", "radicals_formed": "CC(C)C[C](O)C#N + [CH3]", "bond_dissociation_enthalpy_kj_per_mol": 319.6}
{"bond": "C-O", "radicals_formed": "C[C](C#N)CC(C)C + [OH]", "bond_dissociation_enthalpy_kj_per_mol": 348.6}
{"bond": "C-C", "radicals_formed": "[CH3] + C[CH]CC(C)(O)C#N", "bond_dissociation_enthalpy_kj_per_mol": 363.3}
{"bond": "C-C", "radicals_formed": "C[CH]C + [CH2]C(C)(O)C#N", "bond_dissociation_enthalpy_kj_per_mol": 369.2}
{"bond": "C-H", "radicals_formed": "C[C](C)CC(C)(O)C#N + [H]", "bond_dissociation_enthalpy_kj_per_mol": 396.9}
{"bond": "C-H", "radicals_formed": "CC(C)[CH]C(C)(O)C#N + [H]", "bond_dissociation_enthalpy_kj_per_mol": 418.7}
{"bond": "C-H", "radicals_formed": "[CH2]C(C)CC(C)(O)C#N + [H]", "bond_dissociation_enthalpy_kj_per_mol": 426.7}
{"bond": "C-H", "radicals_formed": "[CH2]C(O)(C#N)CC(C)C + [H]", "bond_dissociation_enthalpy_kj_per_mol": 432.9}
{"bond": "O-H", "radicals_formed": "CC(C)CC(C)([O])C#N + [H]", "bond_dissociation_enthalpy_kj_per_mol": 442.8}
{"bond": "C-C", "radicals_formed": "C[C](O)CC(C)C + [C]#N", "bond_dissociation_enthalpy_kj_per_mol": 468.4}

**CN=NCS**

{"bond": "C-N", "radicals_formed": "CN=[N] + [CH2]S", "bond_dissociation_enthalpy_kj_per_mol": 197.1}
{"bond": "C-N", "radicals_formed": "[CH3] + [N]=NCS", "bond_dissociation_enthalpy_kj_per_mol": 228.8}
{"bond": "C-S", "radicals_formed": "[CH2]N=NC + [SH]", "bond_dissociation_enthalpy_kj_per_mol": 260.2}
{"bond": "C-H", "radicals_formed": "CN=N[CH]S + [H]", "bond_dissociation_enthalpy_kj_per_mol": 339.1}
{"bond": "S-H", "radicals_formed": "CN=NC[S] + [H]", "bond_dissociation_enthalpy_kj_per_mol": 366.0}
{"bond": "C-H", "radicals_formed": "[CH2]N=NCS + [H]", "bond_dissociation_enthalpy_kj_per_mol": 368.3}

**CSCC(C)(C)C(=O)O**

{"bond": "C-C", "radicals_formed": "[CH2]SC + C[C](C)C(=O)O", "bond_dissociation_enthalpy_kj_per_mol": 296.9}
{"bond": "C-S", "radicals_formed": "[CH3] + CC(C)(C[S])C(=O)O", "bond_dissociation_enthalpy_kj_per_mol": 304.0}
{"bond": "C-S", "radicals_formed": "C[S] + [CH2]C(C)(C)C(=O)O", "bond_dissociation_enthalpy_kj_per_mol": 305.0}
{"bond": "C-C", "radicals_formed": "CSC[C](C)C(=O)O + [CH3]", "bond_dissociation_enthalpy_kj_per_mol": 328.6}
{"bond": "C-C", "radicals_formed": "CSC[C](C)C + O=[C]O", "bond_dissociation_enthalpy_kj_per_mol": 365.4}
{"bond": "C-H", "radicals_formed": "CS[CH]C(C)(C)C(=O)O + [H]", "bond_dissociation_enthalpy_kj_per_mol": 388.2}
{"bond": "C-H", "radicals_formed": "[CH2]SCC(C)(C)C(=O)O + [H]", "bond_dissociation_enthalpy_kj_per_mol": 391.3}
{"bond": "C-H", "radicals_formed": "[CH2]C(C)(CSC)C(=O)O + [H]", "bond_dissociation_enthalpy_kj_per_mol": 428.0}
{"bond": "C-O", "radicals_formed": "CSCC(C)(C)[C]=O + [OH]", "bond_dissociation_enthalpy_kj_per_mol": 453.0}
{"bond": "O-H", "radicals_formed": "CSCC(C)(C)C([O])=O + [H]", "bond_dissociation_enthalpy_kj_per_mol": 453.6}

**C=C(C)CCOO**

{"bond": "O-O", "radicals_formed": "C=C(C)CC[O] + [OH]", "bond_dissociation_enthalpy_kj_per_mol": 187.9}
{"bond": "C-O", "radicals_formed": "[CH2]CC(=C)C + [O]O", "bond_dissociation_enthalpy_kj_per_mol": 297.0}
{"bond": "O-H", "radicals_formed": "C=C(C)CCO[O] + [H]", "bond_dissociation_enthalpy_kj_per_mol": 360.8}
{"bond": "C-H", "radicals_formed": "C=C(C)[CH]COO + [H]", "bond_dissociation_enthalpy_kj_per_mol": 370.6}
{"bond": "C-H", "radicals_formed": "[CH2]C(=C)CCOO + [H]", "bond_dissociation_enthalpy_kj_per_mol": 373.8}
{"bond": "C-C", "radicals_formed": "C=[C]C + [CH2]COO", "bond_dissociation_enthalpy_kj_per_mol": 417.2}
{"bond": "C-C", "radicals_formed": "C=[C]CCOO + [CH3]", "bond_dissociation_enthalpy_kj_per_mol": 419.2}
{"bond": "C-H", "radicals_formed": "[CH]=C(C)CCOO + [H]", "bond_dissociation_enthalpy_kj_per_mol": 468.6}

**C=CC(N)O**

{"bond": "C-N", "radicals_formed": "C=C[CH]O + [NH2]", "bond_dissociation_enthalpy_kj_per_mol": 304.0}
{"bond": "C-O", "radicals_formed": "C=C[CH]N + [OH]", "bond_dissociation_enthalpy_kj_per_mol": 328.8}
{"bond": "C-H", "radicals_formed": "C=C[C](N)O + [H]", "bond_dissociation_enthalpy_kj_per_mol": 330.5}
{"bond": "C-C", "radicals_formed": "[CH]=C + N[CH]O", "bond_dissociation_enthalpy_kj_per_mol": 404.4}
{"bond": "N-H", "radicals_formed": "C=CC([NH])O + [H]", "bond_dissociation_enthalpy_kj_per_mol": 427.5}
{"bond": "O-H", "radicals_formed": "C=CC(N)[O] + [H]", "bond_dissociation_enthalpy_kj_per_mol": 444.3}
{"bond": "C-H", "radicals_formed": "C=[C]C(N)O + [H]", "bond_dissociation_enthalpy_kj_per_mol": 460.1}
{"bond": "C-H", "radicals_formed": "[CH]=CC(N)O + [H]", "bond_dissociation_enthalpy_kj_per_mol": 467.5}